# Calculated electron affinities of radicals (gas phase, 298.15 K, ±0.6 kcal/mol)

radical: anion; electron affinity (kcal/mol)
- CCC=N[O]: CCC=N[O-]; 33.3
- O=C([N]C=NC1CCCCCC1)C(F)(F)c1nnon1: O=C([N-]C=NC1CCCCCC1)C(F)(F)c1nnon1; 93.1